Distorted molecules, calculated positions (Å) and forces (eV/Å, ±0.009). Atoms in the order of the SMILES, hydrogens last

# CCN(C=O)CS

Energy above the relaxed shape: 8.523 eV

{"atoms": ["C", "C", "N", "C", "O", "C", "S", "H", "H", "H", "H", "H", "H", "H", "H", "H"],
 "positions": [[0.402, 0.064, -1.888], [-0.013, -0.816, -0.752], [-0.167, 0.298, 0.274], [-1.68, 0.134, 0.575], [-1.953, 0.791, 1.796], [0.579, 0.738, 1.014], [1.193, -0.282, 2.345], [0.727, -0.924, -2.887], [1.409, 0.446, -1.884], [-0.225, 0.425, -2.392], [-1.002, -1.338, -0.971], [0.848, -1.592, -0.312], [-2.408, -0.341, -0.038], [1.414, 1.056, 0.501], [0.341, 1.806, 1.293], [0.196, -0.059, 3.062]],
 "forces": [[10.811, -10.965, 2.064], [2.768, 0.251, 1.231], [-21.794, -11.994, -14.544], [3.852, 6.697, 9.334], [0.317, -3.966, -6.947], [12.299, 9.919, 12.529], [2.737, -0.953, -0.183], [-0.722, 2.363, 2.304], [-0.167, 0.756, 0.537], [-9.296, 6.226, -6.522], [1.637, 0.596, 0.564], [-2.356, 1.903, -1.446], [-0.21, -0.287, -0.548], [2.976, 0.169, -1.189], [-0.468, -1.048, 0.933], [-2.383, 0.332, 1.883]]}

# CCC[C@H](O)[C@@H](O)Cc1ccccc1

Energy above the relaxed shape: 0.886 eV

{"atoms": ["C", "C", "C", "C", "O", "C", "O", "C", "C", "C", "C", "C", "C", "C", "H", "H", "H", "H", "H", "H", "H", "H", "H", "H", "H", "H", "H", "H", "H", "H", "H", "H"],
 "positions": [[1.678, -3.205, -3.215], [2.189, -2.459, -1.977], [1.062, -1.671, -1.337], [1.535, -0.886, -0.071], [2.12, -1.888, 0.84], [0.433, -0.201, 0.667], [1.076, 0.304, 1.844], [-0.205, 0.916, -0.184], [-1.208, 1.716, 0.667], [-0.889, 2.82, 1.374], [-1.76, 3.547, 2.12], [-3.092, 3.078, 2.242], [-3.468, 1.935, 1.547], [-2.499, 1.235, 0.747], [1.178, -2.551, -3.879], [0.972, -3.99, -2.899], [2.486, -3.704, -3.726], [2.643, -3.119, -1.272], [2.922, -1.723, -2.303], [0.59, -1.032, -1.973], [0.287, -2.399, -0.958], [2.289, -0.24, -0.313], [2.221, -1.411, 1.641], [-0.356, -0.878, 0.968], [0.382, 0.767, 2.382], [-0.689, 0.536, -0.986], [0.61, 1.568, -0.496], [0.155, 3.228, 1.277], [-1.45, 4.409, 2.692], [-3.789, 3.577, 2.869], [-4.503, 1.546, 1.604], [-2.867, 0.399, 0.25]],
 "forces": [[0.23, -1.042, 1.413], [-0.624, 0.934, -1.198], [0.613, -2.217, 3.844], [-1.44, -4.036, 0.368], [-0.596, 0.125, -1.929], [-0.172, 0.91, -0.12], [-1.334, 0.923, 0.614], [1.475, 1.864, 3.689], [-0.168, -2.565, -1.746], [3.413, 2.281, -0.042], [-2.069, -0.224, 1.124], [0.98, -0.243, -0.533], [0.495, -0.754, -0.597], [-1.673, 2.124, 1.899], [-0.466, 0.668, -0.74], [0.119, 0.276, -0.174], [0.233, -0.07, -0.258], [0.262, -0.374, 0.453], [0.382, -0.074, 0.02], [-1.126, 1.787, -2.066], [0.579, 0.642, -0.389], [1.871, 2.046, -0.707], [0.211, 0.528, 1.233], [-0.067, -0.519, -0.021], [1.056, -0.641, -0.727], [-1.41, -1.277, -2.537], [-0.057, 0.116, -0.191], [-1.031, -0.568, 0.133], [0.085, 0.055, -0.17], [-0.457, 0.414, 0.338], [0.791, 0.315, -0.013], [-0.107, -1.406, -0.97]]}

# CC(=O)C/C=N/C(=O)CCC(C)=O

Energy above the relaxed shape: 0.370 eV

{"atoms": ["C", "C", "O", "C", "C", "N", "C", "O", "C", "C", "C", "C", "O", "H", "H", "H", "H", "H", "H", "H", "H", "H", "H", "H", "H", "H"],
 "positions": [[2.704, 1.569, -0.698], [2.509, 1.096, -2.114], [3.416, 0.656, -2.782], [1.104, 1.206, -2.702], [0.043, 0.815, -1.729], [-0.628, -0.255, -1.873], [-1.578, -0.529, -0.872], [-2.529, 0.183, -0.653], [-1.339, -1.83, -0.139], [-1.695, -1.676, 1.327], [-0.834, -0.632, 2.004], [-1.117, -0.354, 3.454], [0.03, -0.037, 1.392], [2.147, 0.928, -0.012], [3.76, 1.547, -0.45], [2.359, 2.458, -0.593], [1.054, 0.591, -3.596], [0.963, 2.256, -2.975], [-0.119, 1.456, -0.861], [-0.301, -2.13, -0.267], [-1.967, -2.591, -0.605], [-1.583, -2.619, 1.864], [-2.738, -1.373, 1.44], [-2.09, 0.133, 3.534], [-0.351, 0.296, 3.866], [-1.172, -1.282, 4.022]],
 "forces": [[2.17, -5.651, -0.659], [0.116, -0.115, 0.032], [-0.05, 0.012, -0.014], [-0.005, -0.006, -0.025], [-0.012, -0.023, -0.004], [0.003, 0.019, 0.002], [0.042, -0.037, 0.001], [-0.038, 0.029, 0.005], [0.028, 0.02, 0.003], [0.01, 0.013, -0.004], [0.013, 0.012, -0.009], [0.013, -0.001, -0.013], [-0.018, -0.016, 0.019], [0.061, -0.094, -0.032], [0.012, -0.098, -0.013], [-2.302, 5.93, 0.699], [0.002, 0.01, 0.007], [-0.003, 0.009, -0.003], [0.003, 0.006, 0.009], [-0.019, 0.004, 0.0], [-0.008, -0.015, -0.008], [0.003, -0.01, 0.006], [-0.01, 0.003, 0.002], [-0.002, -0.001, 0.001], [-0.009, -0.003, -0.001], [0.001, 0.002, -0.003]]}

# CC(=O)[C@H](F)CCF

Energy above the relaxed shape: 0.234 eV

{"atoms": ["C", "C", "O", "C", "F", "C", "C", "F", "H", "H", "H", "H", "H", "H", "H", "H"],
 "positions": [[0.521, -1.499, -1.486], [0.988, -0.852, -0.261], [2.128, -0.495, -0.051], [0.004, -0.571, 0.878], [-1.264, -1.103, 0.468], [-0.168, 0.939, 1.216], [-0.908, 1.71, 0.134], [-0.205, 1.575, -1.073], [0.119, -2.464, -1.26], [-0.273, -0.863, -1.971], [1.417, -1.577, -2.167], [0.319, -1.151, 1.708], [0.853, 1.299, 1.373], [-0.734, 0.968, 2.123], [-1.889, 1.291, -0.037], [-0.935, 2.739, 0.384]],
 "forces": [[0.516, 0.791, -2.012], [0.376, 1.196, 1.401], [0.096, -0.208, -0.237], [-1.486, 0.541, -1.878], [0.656, 0.427, 0.589], [0.542, -1.42, -0.904], [0.92, -1.381, -0.165], [-0.152, 0.15, 0.213], [-0.345, -0.56, -0.015], [0.768, -0.755, 0.53], [-1.097, -0.036, 0.626], [0.228, -0.352, 0.956], [-0.278, 0.237, 0.04], [-0.29, 0.308, 0.685], [-0.256, 0.071, 0.06], [-0.197, 0.989, 0.109]]}

# CC(C)c1ccc(-c2ccc(F)cc2)s1

Energy above the relaxed shape: 5.596 eV

{"atoms": ["C", "C", "C", "C", "C", "C", "C", "C", "C", "C", "C", "F", "C", "C", "S", "H", "H", "H", "H", "H", "H", "H", "H", "H", "H", "H", "H", "H"],
 "positions": [[-3.442, -1.765, 0.462], [-2.849, -1.218, -0.878], [-2.619, -2.333, -1.848], [-1.723, -0.353, -0.493], [-1.525, 0.988, -0.952], [-0.389, 1.649, -0.661], [0.33, 0.758, 0.0], [1.833, 0.903, 0.558], [2.734, 1.755, 0.024], [3.983, 2.18, 0.353], [4.23, 1.376, 1.583], [5.514, 1.608, 2.022], [3.484, 0.305, 2.241], [2.237, 0.314, 1.777], [-0.358, -0.696, 0.153], [-4.257, -2.494, 0.215], [-3.603, -0.862, 1.165], [-2.776, -2.481, 0.813], [-3.589, -0.544, -1.336], [-3.454, -2.965, -2.216], [-2.249, -1.986, -2.827], [-1.779, -3.082, -1.57], [-2.505, 1.549, -1.49], [-0.02, 2.57, -0.878], [2.228, 2.343, -0.931], [4.609, 2.68, -0.098], [3.811, -0.098, 3.114], [1.616, -0.422, 2.054]],
 "forces": [[-1.377, 1.171, -1.325], [-1.999, -0.197, 1.383], [2.29, -2.156, -1.866], [-2.725, 4.106, -4.214], [-7.915, 0.873, -2.867], [-0.183, -0.99, 0.25], [7.364, 0.248, 2.744], [-2.164, -0.304, 1.499], [-3.176, 4.341, -6.744], [-6.653, -9.343, 9.309], [3.032, 0.689, -1.049], [-0.486, -0.461, 0.506], [2.135, 5.564, -3.118], [-1.571, -0.602, -3.008], [4.327, -4.826, 3.602], [-0.345, 1.433, 0.447], [-0.227, -2.016, -0.9], [1.865, -0.712, 1.311], [0.108, -0.117, 0.19], [-0.105, 0.578, 1.113], [0.096, 0.488, 0.362], [-1.352, 1.179, 0.119], [2.778, -1.591, 1.318], [0.316, 2.57, -0.729], [1.473, -1.488, 1.93], [5.977, 5.156, -4.216], [0.991, -1.266, 2.074], [-2.475, -2.326, 1.881]]}

# C=C(C)/N=C\C=C\[Si](C)(C)C

Energy above the relaxed shape: 0.614 eV

{"atoms": ["C", "C", "C", "N", "C", "C", "C", "Si", "C", "C", "C", "H", "H", "H", "H", "H", "H", "H", "H", "H", "H", "H", "H", "H", "H", "H", "H", "H"],
 "positions": [[2.342, 1.613, -2.034], [2.956, 0.495, -1.544], [3.507, -0.558, -2.395], [3.172, 0.329, -0.179], [2.246, 0.165, 0.661], [0.826, 0.054, 0.337], [-0.083, -0.021, 1.358], [-1.917, -0.255, 1.034], [-2.213, -0.191, -0.783], [-2.803, 1.198, 1.867], [-2.5, -1.887, 1.839], [2.01, 2.417, -1.37], [2.292, 1.791, -3.099], [3.332, -0.372, -3.461], [3.008, -1.53, -2.152], [4.592, -0.723, -2.195], [2.462, 0.067, 1.717], [0.526, 0.087, -0.668], [0.254, -0.094, 2.42], [-1.944, 0.766, -1.262], [-3.359, -0.322, -0.991], [-1.79, -1.013, -1.26], [-3.905, 1.106, 1.781], [-2.598, 1.213, 2.975], [-2.51, 2.16, 1.484], [-3.62, -1.914, 1.724], [-2.079, -2.682, 1.31], [-2.277, -1.893, 2.831]],
 "forces": [[0.617, -0.568, 0.62], [-1.254, 2.054, -0.24], [0.536, -1.781, -0.392], [1.428, -0.032, 0.013], [-1.107, -0.165, -0.254], [-0.407, 0.143, 2.774], [0.193, -0.653, -0.418], [-0.123, 0.528, 1.054], [-3.145, 1.109, -0.029], [-0.498, -0.775, 1.194], [-2.213, 2.284, -2.81], [0.064, -0.43, -0.209], [0.002, -0.086, 0.025], [0.167, 0.099, 0.325], [0.366, 0.622, -0.148], [-0.765, 0.233, -0.201], [0.376, 0.054, 0.116], [-0.351, 0.004, -1.152], [0.076, 0.27, -0.93], [0.126, -0.488, 0.221], [1.863, 0.319, 0.497], [1.052, -1.264, -1.068], [0.533, 0.051, -0.084], [-0.077, -0.066, -0.982], [0.154, 0.337, -0.273], [1.014, -0.121, 0.12], [0.635, -1.472, -0.598], [0.738, -0.207, 2.828]]}